Calculated reaction enthalpies from bond strengths (gas phase, 298.15 K, bond dissociation enthalpies in kcal/mol, ±0.6 kcal/mol):

CCc1cc2cccc(F)c2[nH]1 + F → CF + Cc1cc2cccc(F)c2[nH]1: ΔH 13.6 kcal/mol
  broken: C-C in CCc1cc2cccc(F)c2[nH]1 75.0, F-H in F 136.3
  formed: C-F in CF 110.3, C-H in Cc1cc2cccc(F)c2[nH]1 87.4

CCc1cc2cccc(N(C)C)c2[nH]1 + OO → CN(C)c1cccc2cc(CO)[nH]c12 + CO: ΔH -46.1 kcal/mol
  broken: C-C in CCc1cc2cccc(N(C)C)c2[nH]1 74.7, O-O in OO 50.1
  formed: C-O in CN(C)c1cccc2cc(CO)[nH]c12 79.1, C-O in CO 91.8

CCc1cc2cccc(NC(C)=O)c2[nH]1 + N → CN + CC(=O)Nc1cccc2cc(C)[nH]c12: ΔH 10.8 kcal/mol
  broken: C-C in CCc1cc2cccc(NC(C)=O)c2[nH]1 75.4, N-H in N 107.2
  formed: C-N in CN 84.2, C-H in CC(=O)Nc1cccc2cc(C)[nH]c12 87.6